Computed isomers (isolated molecules, 298.15 K):

C8H6O2 (±0.8 kJ/mol)

isomer,relative enthalpy (kJ/mol)
C#C[C@@H]1O[C@H]1c1ccco1,0.0
C#C[C@@H]1O[C@@H]1c1ccco1,2.7

C14H20N3O6P (±4 kJ/mol)

isomer,relative enthalpy (kJ/mol)
C[C@@H](O)Cc1cc(C(=O)OC[P@](C)CC(=O)O)c(N)nc1C(N)=O,0.0
COC(=O)c1noc2c1[C@@]([N+](=O)[O-])(P(C)C)[C@@H](NC(C)=O)CCC2,507.5

C18H34N3O2P (±4 kJ/mol)

isomer,relative enthalpy (kJ/mol)
C=C[C@@]1(NC(=O)N(C)[C@]2(C)CN[C@@H](OC)C2)CCC[C@@H](P(C)C)C1,0.0
C[C@@H](CC1CC1)[C@@H]1C[C@H](O[C@@H]2CCN(C(N)=O)C2)CN[C@H]1P(C)C,11.2

C10H11ClO2 (±1 kJ/mol)

isomer,relative enthalpy (kJ/mol)
O[C@@H](/C=C\Oc1ccccc1)CCl,0.0
O[C@@H](/C=C/Oc1ccccc1)CCl,2.2